Computed tautomeric equilibria (isolated molecules, 298.15 K, ±3 kJ/mol):

tautomer A,tautomer B,ΔH (A to B) (kJ/mol),ΔG (A to B) (kJ/mol)
N=C(O)CC=Cc1cccc(C(F)(F)F)c1,NC(=O)CC=Cc1cccc(C(F)(F)F)c1,-47,-49
NC(O)=CC=Cc1cccc(C(F)(F)F)c1,NC(=O)CC=Cc1cccc(C(F)(F)F)c1,-70,-71
N=C(O)c1cccc(C=CC=C(N)O)c1,NC(=O)CC=Cc1cccc(C(N)=O)c1,-130,-123
N=C(O)CC=Cc1cccc(C(=N)O)c1,NC(=O)CC=Cc1cccc(C(N)=O)c1,-105,-100
N=C(O)CC=Cc1cccc(C(N)=O)c1,NC(=O)CC=Cc1cccc(C(N)=O)c1,-58,-52
NC(=O)c1cccc(C=CC=C(N)O)c1,NC(=O)CC=Cc1cccc(C(N)=O)c1,-81,-73
NC(O)=CC=Cc1cccc(CO)c1,NC(=O)CC=Cc1cccc(CO)c1,-79,-70
N=C(O)CC=Cc1cccc(CO)c1,NC(=O)CC=Cc1cccc(CO)c1,-53,-45
NC(O)=CC=Cc1cccc(N)c1,NC(=O)CC=Cc1cccc(N)c1,-76,-76
N=C(O)CC=Cc1cccc(N)c1,NC(=O)CC=Cc1cccc(N)c1,-48,-49
N=C(O)C=CC=C1CC=CC(=O)C1,NC(=O)CC=Cc1cccc(O)c1,-123,-124
NC(=O)CC=CC1=CC=CC(=O)C1,NC(=O)CC=Cc1cccc(O)c1,-64,-62
NC(=O)C=CC=C1C=CCC(=O)C1,NC(=O)CC=Cc1cccc(O)c1,-71,-68
N=C(O)C=CCc1cccc(O)c1,NC(=O)CC=Cc1cccc(O)c1,-50,-53
N=C(O)CC=CC1=CC=CC(=S)C1,NC(=O)CC=Cc1cccc(S)c1,-138,-141
NC(=O)CC=CC1=CC(=S)C=CC1,NC(=O)CC=Cc1cccc(S)c1,-79,-81
N=C(O)C=CC=C1CC=CC(=S)C1,NC(=O)CC=Cc1cccc(S)c1,-152,-157
N=C(O)CC=Cc1cccc([N+](=O)[O-])c1,NC(=O)CC=Cc1cccc([N+](=O)[O-])c1,-46,-49
NC(O)=CC=Cc1cccc([N+](=O)[O-])c1,NC(=O)CC=Cc1cccc([N+](=O)[O-])c1,-69,-71
N=C(O)c1cccc(C=CC=CO)c1,NC(=O)c1cccc(C=CCC=O)c1,-66,-63
N=C(O)c1cccc(C=CCC=O)c1,NC(=O)c1cccc(C=CCC=O)c1,-54,-50
NC(=O)c1cccc(C=CC=CO)c1,NC(=O)c1cccc(C=CCC=O)c1,-19,-15
N=C(O)c1cccc(C=CCF)c1,NC(=O)c1cccc(C=CCF)c1,-48,-49
N=C(O)c1cccc(C=CCS)c1,NC(=O)c1cccc(C=CCS)c1,-48,-49
N=C(O)c1cccc(C=CC[N+](=O)[O-])c1,NC(=O)c1cccc(C=CC[N+](=O)[O-])c1,-52,-49
NC(=O)c1cccc(C=CC=[N+]([O-])O)c1,NC(=O)c1cccc(C=CC[N+](=O)[O-])c1,-25,-22
N=C(O)c1cccc(C=CC=[N+]([O-])O)c1,NC(=O)c1cccc(C=CC[N+](=O)[O-])c1,-73,-70
N=C(O)c1cccc(C=CCc2ccccc2)c1,NC(=O)c1cccc(C=CCc2ccccc2)c1,-49,-48